## Calculated geometry and vibrations (gas phase, Å, at the energy minimum)

### O=C(O)Cn1ccnn1, C4H5N3O2

Vibrational wavenumbers, cm⁻¹: 35, 51, 112, 283, 340, 379, 511, 620, 646, 653, 708, 779, 812, 875, 891, 955, 987, 1045, 1093, 1136, 1159, 1191, 1282, 1314, 1340, 1353, 1437, 1464, 1511, 1539, 1841, 3074, 3146, 3280, 3300, 3771
Zero-point energy: 269 kJ/mol
Entropy at 298.15 K (vibrations below 60 cm^-1 counted as 60): 370.2 J/(mol K)
Rotational constants (GHz): 4.862, 1.018, 0.923

14
C4H5N3O2
C 0.0598 -1.1161 0.1678
O 1.7953 -2.2512 -0.9136
C -1.2880 2.1496 0.6089
N -0.3882 0.5830 1.8001
H -0.7110 -1.7268 -0.3027
H 2.5237 -2.1567 -1.5406
N -0.4512 0.1778 0.5169
H -1.1211 1.0174 -1.3230
H 0.3600 -1.6041 1.0913
H -1.7353 3.1075 0.4203
O 1.6181 -0.0527 -1.3454
C 1.2396 -1.0361 -0.7757
N -0.8969 1.7767 1.8579
C -1.0049 1.1315 -0.2621

### C1=N[C@H]1C1CC1, C5H7N

Vibrational wavenumbers, cm⁻¹: 70, 232, 245, 476, 546, 711, 759, 797, 819, 848, 931, 991, 1029, 1052, 1056, 1088, 1132, 1146, 1208, 1227, 1289, 1386, 1420, 1471, 1517, 1688, 3130, 3146, 3148, 3157, 3228, 3234, 3246
Zero-point energy: 284 kJ/mol
Entropy at 298.15 K (vibrations below 60 cm^-1 counted as 60): 318.2 J/(mol K)
Rotational constants (GHz): 9.112, 2.746, 2.664

13
C5H7N
H -1.0830 -2.8693 -0.4278
H -1.0659 0.7152 -1.1417
H 0.8011 2.2912 0.7639
C -0.3477 -2.0820 -0.4762
H 1.5034 -1.4418 0.4888
N 0.2608 -1.4150 -1.3500
H -1.6028 1.6305 0.3440
C 0.6050 1.4640 0.0995
C 0.0553 0.1923 0.6853
C 0.5316 -1.1114 0.1400
H -0.1256 0.1961 1.7525
C -0.8242 1.0713 -0.1513
H 1.2917 1.3588 -0.7271